**Reaction enthalpies from bond strengths, computed (gas phase, 298.15 K, bond dissociation enthalpies in kcal/mol, machine-learned potential, ±0.5 kcal/mol)**

C=C(C1CC1)C1CO1 + Cl → ClC1CC1 + C=CC1CO1
Broken: C-C in C=C(C1CC1)C1CO1 109.0, Cl-H in Cl 103.0
Formed: C-Cl in ClC1CC1 91.7, C-H in C=CC1CO1 109.5
ΔH = 212.0 - 201.2 = 10.8 kcal/mol

C=C(CC)C1CC1 + Cl → C=C(CC)C1CC1Cl + [H][H]
Broken: C-H in C=C(CC)C1CC1 108.6, Cl-H in Cl 103.0
Formed: C-Cl in C=C(CC)C1CC1Cl 91.9, H-H in [H][H] 104.1
ΔH = 211.6 - 196.0 = 15.6 kcal/mol

C=C(COC)C1CC1 + ClCl → C=C(Cl)COC + ClC1CC1
Broken: C-C in C=C(COC)C1CC1 109.3, Cl-Cl in ClCl 57.8
Formed: C-Cl in C=C(Cl)COC 95.0, C-Cl in ClC1CC1 91.7
ΔH = 167.1 - 186.7 = -19.6 kcal/mol